**Calculated enthalpies of isomers of C13H13O4P (isolated molecules, 298.15 K, from a machine-learned potential, ±0.03 eV)**

| isomer | relative enthalpy (eV) |
| --- | --- |
| Cc1ccc(-c2cccc(OP(=O)(O)O)c2)cc1 | 0.000 |
| O=P(O)(O)Oc1cccc(Cc2ccccc2)c1 | 0.185 |